Bond dissociation enthalpies (calculated, isolated molecules, 298.15 K, ±3 kJ/mol):

Oc1cccc2ccc(C(F)(F)F)cc12:

bond: radicals formed; bond dissociation enthalpy (kJ/mol)
C-F: Oc1cccc2ccc([C](F)F)cc12 + [F] (fluorine atom); 496
C-H: Oc1cc[c]c2ccc(C(F)(F)F)cc12 + [H] (hydrogen atom); 478
C-H: Oc1cccc2c[c]c(C(F)(F)F)cc12 + [H] (hydrogen atom); 478
C-H: Oc1[c]ccc2ccc(C(F)(F)F)cc12 + [H] (hydrogen atom); 476
C-H: Oc1cccc2ccc(C(F)(F)F)[c]c12 + [H] (hydrogen atom); 476
C-H: Oc1cccc2[c]cc(C(F)(F)F)cc12 + [H] (hydrogen atom); 476
C-H: Oc1c[c]cc2ccc(C(F)(F)F)cc12 + [H] (hydrogen atom); 472
C-O: [OH] (hydroxyl radical) + FC(F)(F)c1ccc2ccc[c]c2c1; 470
C-C: Oc1cccc2cc[c]cc12 + F[C](F)F; 465
O-H: [O]c1cccc2ccc(C(F)(F)F)cc12 + [H] (hydrogen atom); 347

CC(C)(C)c1cccnc1-c1ccccc1:

C-H: CC(C)(C)c1cccnc1-c1cc[c]cc1 + [H] (hydrogen atom); 472
C-H: CC(C)(C)c1c[c]cnc1-c1ccccc1 + [H] (hydrogen atom); 472
C-H: CC(C)(C)c1cccnc1-c1c[c]ccc1 + [H] (hydrogen atom); 471
C-H: CC(C)(C)c1cccnc1-c1[c]cccc1 + [H] (hydrogen atom); 466
C-H: CC(C)(C)c1[c]ccnc1-c1ccccc1 + [H] (hydrogen atom); 457
C-H: CC(C)(C)c1cc[c]nc1-c1ccccc1 + [H] (hydrogen atom); 448
C-C: CC(C)(C)c1[c]nccc1 + [c]1ccccc1 (phenyl radical); 436
C-H: [CH2]C(C)(C)c1cccnc1-c1ccccc1 + [H] (hydrogen atom); 421
C-C: C[C](C)C (tert-butyl radical) + [c]1cccnc1-c1ccccc1; 375
C-C: [CH3] (methyl radical) + C[C](C)c1cccnc1-c1ccccc1; 303

C=CS(=O)(=O)CCC#CC:

C-C: [C]#CCCS(=O)(=O)C=C + [CH3] (methyl radical); 528
C-C: [CH2]CS(=O)(=O)C=C + [C]#CC; 516
C-H: C=[C]S(=O)(=O)CCC#CC + [H] (hydrogen atom); 466
C-H: [CH]=CS(=O)(=O)CCC#CC + [H] (hydrogen atom); 465
C-H: C=CS(=O)(=O)[CH]CC#CC + [H] (hydrogen atom); 422
C-H: [CH2]C#CCCS(=O)(=O)C=C + [H] (hydrogen atom); 382
C-H: C=CS(=O)(=O)C[CH]C#CC + [H] (hydrogen atom); 366
C-C: [CH2]S(=O)(=O)C=C + [CH2]C#CC; 338
C-S: [CH]=C (vinyl radical) + CC#CCC[S](=O)=O; 332
C-S: C=C[S](=O)=O + [CH2]CC#CC; 303

C=CCC=CC(=O)OCc1cccs1:

C-H: C=CCC=CC(=O)OCc1cc[c]s1 + [H] (hydrogen atom); 492
C-H: C=CCC=CC(=O)OCc1[c]ccs1 + [H] (hydrogen atom); 487
C-H: C=CCC=CC(=O)OCc1c[c]cs1 + [H] (hydrogen atom); 483
C-H: C=CCC=[C]C(=O)OCc1cccs1 + [H] (hydrogen atom); 473
C-H: [CH]=CCC=CC(=O)OCc1cccs1 + [H] (hydrogen atom); 466
C-H: C=CC[C]=CC(=O)OCc1cccs1 + [H] (hydrogen atom); 456
C-H: C=[C]CC=CC(=O)OCc1cccs1 + [H] (hydrogen atom); 453
C-C: [CH2]OC(=O)C=CCC=C + [c]1cccs1; 445
C-C: [CH]=CCC=C + O=[C]OCc1cccs1; 445
C-O: C=CCC=C[C]=O + [O]Cc1cccs1; 421
C-C: [CH2]C=C (allyl radical) + [CH]=CC(=O)OCc1cccs1; 370
C-H: C=CCC=CC(=O)O[CH]c1cccs1 + [H] (hydrogen atom); 355
C-C: [CH]=C (vinyl radical) + [CH2]C=CC(=O)OCc1cccs1; 351
C-H: C=C[CH]C=CC(=O)OCc1cccs1 + [H] (hydrogen atom); 312
C-O: C=CCC=CC([O])=O + [CH2]c1cccs1; 308

CC(C)c1ncc(Cc2ccccc2)cn1:

C-H: CC(C)c1ncc(Cc2cc[c]cc2)cn1 + [H] (hydrogen atom); 473
C-H: CC(C)c1ncc(Cc2[c]cccc2)cn1 + [H] (hydrogen atom); 472
C-H: CC(C)c1ncc(Cc2c[c]ccc2)cn1 + [H] (hydrogen atom); 471
C-H: CC(C)c1n[c]c(Cc2ccccc2)cn1 + [H] (hydrogen atom); 442
C-H: [CH2]C(C)c1ncc(Cc2ccccc2)cn1 + [H] (hydrogen atom); 428
C-C: C[CH]C (isopropyl radical) + [c]1ncc(Cc2ccccc2)cn1; 421
C-C: CC(C)c1nc[c]cn1 + [CH2]c1ccccc1 (benzyl radical); 387
C-C: [CH2]c1cnc(C(C)C)nc1 + [c]1ccccc1 (phenyl radical); 381
C-H: C[C](C)c1ncc(Cc2ccccc2)cn1 + [H] (hydrogen atom); 359
C-H: CC(C)c1ncc([CH]c2ccccc2)cn1 + [H] (hydrogen atom); 348
C-C: [CH3] (methyl radical) + C[CH]c1ncc(Cc2ccccc2)cn1; 325

COC(=O)c1coc(Cc2ccccc2)n1:

C-H: COC(=O)c1[c]oc(Cc2ccccc2)n1 + [H] (hydrogen atom); 511
C-H: COC(=O)c1coc(Cc2cc[c]cc2)n1 + [H] (hydrogen atom); 473
C-H: COC(=O)c1coc(Cc2[c]cccc2)n1 + [H] (hydrogen atom); 472
C-H: COC(=O)c1coc(Cc2c[c]ccc2)n1 + [H] (hydrogen atom); 472
C-C: CO[C]=O + [c]1coc(Cc2ccccc2)n1; 470
C-C: COC(=O)c1co[c]n1 + [CH2]c1ccccc1 (benzyl radical); 423
C-O: C[O] (methoxy radical) + O=[C]c1coc(Cc2ccccc2)n1; 420
C-H: [CH2]OC(=O)c1coc(Cc2ccccc2)n1 + [H] (hydrogen atom); 415
C-C: [CH2]c1nc(C(=O)OC)co1 + [c]1ccccc1 (phenyl radical); 382
C-O: [CH3] (methyl radical) + [O]C(=O)c1coc(Cc2ccccc2)n1; 370
C-H: COC(=O)c1coc([CH]c2ccccc2)n1 + [H] (hydrogen atom); 340